**Isomers (computed, gas phase, 298.15 K)**

C7H8N2OS (±0.2 kcal/mol)

isomer	enthalpy above the lowest of these (kcal/mol)
C1C[C@H]2Sc3nnoc3[C@H]2C1	0.0
C1C[C@H]2Sc3nnoc3[C@@H]2C1	10.3

C6H3F3O2 (±0.5 kcal/mol)

isomer	enthalpy above the lowest of these (kcal/mol)
O=Cc1ccc(C(F)(F)F)o1	0.0
O=Cc1cocc1C(F)(F)F	0.1
O=Cc1coc(C(F)(F)F)c1	0.4

C13H24O (±0.6 kcal/mol)

isomer	enthalpy above the lowest of these (kcal/mol)
CC(C)(C)C/C=C/C(=O)CC(C)(C)C	0.0
CC(=O)[C@H](CCC(C)(C)C)CC1CC1	11.4
C=C(CO/C=C/C(C)(C)C)C(C)(C)C	26.7
C=C[C@H](COC)C[C@H](C=C)C(C)(C)C	35.4

C11H12N2O (±0.2 kcal/mol)

isomer	enthalpy above the lowest of these (kcal/mol)
CO/C(C)=N/Cc1ccc(C#N)cc1	0.0
CO/C(C)=N\Cc1ccc(C#N)cc1	3.6